## Conformers of CCC[C@@H](Cl)c1ccc(N)cc1 (computed, isolated molecules, atoms numbered as in the SMILES, hydrogens last, from a machine-learned potential, ±0.4 kJ/mol)

| conformer | shape | ΔE (kJ/mol) |
| --- | --- | --- |
| 1 | C1-C2-C3-C4 -179°; C2-C3-C4-Cl5 175°; C3-C4-C6-C7 121°; C8-C9-N10-H23 26° | 0.0 |
| 2 | C1-C2-C3-C4 178°; C2-C3-C4-Cl5 64°; C3-C4-C6-C7 120°; C8-C9-N10-H23 156° | 1.2 |
| 3 | C1-C2-C3-C4 -62°; C2-C3-C4-Cl5 178°; C3-C4-C6-C7 123°; C8-C9-N10-H23 156° | 1.3 |
| 4 | C1-C2-C3-C4 58°; C2-C3-C4-Cl5 58°; C3-C4-C6-C7 118°; C8-C9-N10-H23 26° | 1.8 |
| 5 | C1-C2-C3-C4 179°; C2-C3-C4-Cl5 -66°; C3-C4-C6-C7 91°; C8-C9-N10-H23 27° | 4.1 |